Enthalpies of isomers (calculated, gas phase, 298.15 K, from a machine-learned potential, ±0.02 eV)

C10H17NO:

isomer: enthalpy above the lowest of these (eV)
- C=C[C@H](O/C=C/N(C)C)C(=C)C: 1.901
- NC[C@H]1CC[C@@H](C2CCC2)C1=O: 0.000

C9H15ClOS:

- S[C@H]1CCC[C@@H]2OCCC[C@]12Cl: 0.000
- CC[C@H]1COC[C@]2(Cl)SCC[C@H]12: 0.379
- CO[C@H]1CC[C@H]2SCC[C@H]2[C@@H]1Cl: 0.388

C7H9ClN2O:

- Cc1cc(N(C)O)ncc1Cl: 2.071
- CC(=O)Nc1ccc(CCl)[nH]1: 0.127
- OCCc1ccnc(CCl)n1: 0.688
- CC(C)c1cc(Cl)nc(O)n1: 0.000
- N[C@](O)(Cl)Cc1ccncc1: 0.352
- CN(C)c1cncc(Cl)c1O: 1.147
- CN(C)c1cnc(O)cc1Cl: 0.942
- C=CC[C@H](C)c1nnc(Cl)o1: 2.075
- CC(=O)Cc1cc(CCl)n[nH]1: 0.930
- NCONc1ccccc1Cl: 2.248